## Conformers, calculated (gas phase, atoms numbered as in the SMILES, hydrogens last, ±0.004 eV)

### N[C@H]1C[C@@H](F)OC1=O

conformer	shape	relative energy (eV)
1	H9-N1-C2-C3 -173°	0.000
2	H9-N1-C2-C3 -61°	0.061
3	H9-N1-C2-C3 88°	0.084
4	H9-N1-C2-C3 -169°	0.093
5	H9-N1-C2-C3 74°	0.125

### N[C@H]1C[C@H](O)C(=O)O1

conformer	shape	relative energy (eV)
1	H9-N1-C2-C3 -58°; C3-C4-O5-H15 -169°	0.000
2	H9-N1-C2-C3 -178°; C3-C4-O5-H15 -150°	0.070
3	H9-N1-C2-C3 134°; C3-C4-O5-H15 -168°	0.168

### N[C@H]1C[C@H](S)C(=O)O1

conformer	shape	relative energy (eV)
1	H9-N1-C2-C3 -59°; C3-C4-S5-H15 -64°	0.000
2	H9-N1-C2-C3 -59°; C3-C4-S5-H15 59°	0.004
3	H9-N1-C2-C3 -175°; C3-C4-S5-H15 60°	0.051
4	H9-N1-C2-C3 66°; C3-C4-S5-H15 -156°	0.054
5	H9-N1-C2-C3 65°; C3-C4-S5-H15 64°	0.122